**Vibrations of CC1(C)CCS[C@H]([N+](=O)[O-])[C@]1(F)B(O)O, C7H13BFNO4S (calculated, isolated molecules, harmonic)**

Vibrational wavenumbers, cm⁻¹: 45, 84, 95, 125, 145, 157, 181, 215, 250, 260, 270, 281, 302, 311, 325, 345, 355, 393, 418, 472, 512, 532, 572, 574, 617, 650, 658, 696, 718, 750, 789, 867, 904, 915, 955, 960, 972, 1011, 1025, 1030, 1050, 1060, 1075, 1134, 1172, 1193, 1226, 1246, 1267, 1289, 1310, 1338, 1374, 1385, 1392, 1409, 1430, 1467, 1474, 1490, 1498, 1504, 1517, 1524, 1623, 3034, 3037, 3046, 3066, 3089, 3111, 3114, 3122, 3124, 3130, 3140, 3784, 3872
Zero-point energy: 137.0 kcal/mol
Entropy at 298.15 K (vibrations below 60 cm^-1 counted as 60): 503.4 J/(mol K)
Rotational constants (GHz): 0.678, 0.574, 0.470